Computed vibrations (gas phase, harmonic)

O=[N+]([O-])c1ccc([C@@H]2N[C@H]2O)cc1, C8H8N2O3:

Vibrational wavenumbers, cm⁻¹: 37, 58, 60, 136, 168, 251, 277, 298, 352, 374, 419, 465, 492, 529, 542, 637, 671, 705, 762, 810, 845, 860, 869, 883, 905, 986, 1005, 1009, 1030, 1039, 1117, 1126, 1133, 1153, 1193, 1216, 1232, 1249, 1318, 1325, 1345, 1386, 1395, 1440, 1496, 1539, 1584, 1653, 1654, 3149, 3160, 3187, 3208, 3234, 3236, 3521, 3838
Zero-point energy: 416 kJ/mol
Entropy at 298.15 K (vibrations below 60 cm^-1 counted as 60): 439.9 J/(mol K)
Rotational constants (GHz): 2.779, 0.346, 0.321

O=[N+]([O-])c1ccc([C@@H]2N[C@@H]2[N+](=O)[O-])cc1, C8H7N3O4:

Vibrational wavenumbers, cm⁻¹: 24, 45, 56, 69, 121, 140, 238, 261, 310, 317, 414, 423, 452, 514, 516, 539, 629, 641, 691, 703, 755, 762, 817, 843, 852, 867, 888, 916, 942, 987, 998, 1035, 1085, 1107, 1124, 1133, 1154, 1195, 1204, 1246, 1292, 1322, 1342, 1364, 1386, 1401, 1426, 1439, 1540, 1588, 1617, 1653, 1656, 3151, 3190, 3193, 3232, 3237, 3238, 3469
Zero-point energy: 411 kJ/mol
Entropy at 298.15 K (vibrations below 60 cm^-1 counted as 60): 468.2 J/(mol K)
Rotational constants (GHz): 1.425, 0.327, 0.305

O=[N+]([O-])c1ccc([C@@H]2N[C@H]2[N+](=O)[O-])cc1, C8H7N3O4:

Vibrational wavenumbers, cm⁻¹: 30, 48, 57, 78, 105, 162, 200, 244, 306, 338, 381, 418, 471, 504, 524, 533, 633, 652, 698, 726, 731, 767, 823, 852, 864, 873, 896, 923, 963, 989, 1006, 1034, 1054, 1092, 1120, 1133, 1152, 1187, 1201, 1235, 1298, 1309, 1329, 1346, 1385, 1397, 1431, 1471, 1540, 1588, 1619, 1654, 1656, 3157, 3188, 3208, 3229, 3236, 3237, 3500
Zero-point energy: 411 kJ/mol
Entropy at 298.15 K (vibrations below 60 cm^-1 counted as 60): 469.8 J/(mol K)
Rotational constants (GHz): 2.094, 0.233, 0.224